**Tautomers (computed, isolated molecules, 298.15 K, ±0.4 kcal/mol)**

| tautomer A | tautomer B | ΔH (A to B) (kcal/mol) | ΔG (A to B) (kcal/mol) |
| --- | --- | --- | --- |
| C#CCC1C=C(O)C1 | C#CCC1CC(=O)C1 | -14.6 | -14.6 |
| CC(C)(C)C=C=CO | CC(C)(C)C=CC=O | -25.4 | -24.9 |
| O=CCO[SiH3] | OC=CO[SiH3] | 4.9 | 4.3 |
| COCC(=O)CC(C)=O | C=C(O)CC(=O)COC | 11.3 | 12.2 |
| COCC(=O)CC(C)=O | C=C(O)CC(O)=COC | 18.6 | 19.3 |
| COCC(=O)CC(C)=O | COCC(=O)C=C(C)O | -3.0 | -2.4 |
| COCC(=O)CC(C)=O | COC=C(O)CC(C)=O | 7.9 | 7.7 |
| O=C(S)C1CO1 | OC(=S)C1CO1 | 5.1 | 5.5 |
| O=C(S)C1CO1 | OC(S)=C1CO1 | 28.7 | 28.0 |
| [N-]=[N+]=NC(=O)CCCl | [N-]=[N+]=NC(O)=CCCl | 19.7 | 19.9 |